## Bonds broken and formed, computed (isolated molecules, 298.15 K, bond dissociation enthalpies in kJ/mol, from a machine-learned potential, ±3 kJ/mol)

O=C=CC=Cc1ccc(C(F)(F)F)cc1 + Br (hydrogen bromide) → O=C=CC=CBr + FC(F)(F)c1ccccc1 (trifluoromethylbenzene): ΔH 43 kJ/mol
  broken: C-C in O=C=CC=Cc1ccc(C(F)(F)F)cc1 496, Br-H in Br (hydrogen bromide) 365
  formed: C-Br in O=C=CC=CBr 345, C-H in FC(F)(F)c1ccccc1 (trifluoromethylbenzene) 473